# Bond dissociation enthalpy by substituent (computed, gas phase, 298.15 K, machine-learned potential, ±0.6 kcal/mol)

{"substituent": "phenyl", "molecule": "CN1CCC(c2ccccc2)CC1=O", "product": "CN1C[CH]C(c2ccccc2)CC1=O + [H]", "bond_dissociation_enthalpy_kcal_per_mol": 99.5}
{"substituent": "formyl", "molecule": "CN1CCC(C=O)CC1=O", "product": "CN1C[CH]C(C=O)CC1=O + [H]", "bond_dissociation_enthalpy_kcal_per_mol": 100.1}
{"substituent": "fluoro", "molecule": "CN1CCC(F)CC1=O", "product": "CN1C[CH]C(F)CC1=O + [H]", "bond_dissociation_enthalpy_kcal_per_mol": 101.0}
{"substituent": "methylthio", "molecule": "CSC1CCN(C)C(=O)C1", "product": "CSC1[CH]CN(C)C(=O)C1 + [H]", "bond_dissociation_enthalpy_kcal_per_mol": 98.7}
{"substituent": "tert-butyl", "molecule": "CN1CCC(C(C)(C)C)CC1=O", "product": "CN1C[CH]C(C(C)(C)C)CC1=O + [H]", "bond_dissociation_enthalpy_kcal_per_mol": 99.1}
{"substituent": "trifluoromethyl", "molecule": "CN1CCC(C(F)(F)F)CC1=O", "product": "CN1C[CH]C(C(F)(F)F)CC1=O + [H]", "bond_dissociation_enthalpy_kcal_per_mol": 100.5}
{"substituent": "acetoxy", "molecule": "CC(=O)OC1CCN(C)C(=O)C1", "product": "CC(=O)OC1[CH]CN(C)C(=O)C1 + [H]", "bond_dissociation_enthalpy_kcal_per_mol": 101.2}
{"substituent": "ethyl", "molecule": "CCC1CCN(C)C(=O)C1", "product": "CCC1[CH]CN(C)C(=O)C1 + [H]", "bond_dissociation_enthalpy_kcal_per_mol": 99.7}
{"substituent": "hydroxy", "molecule": "CN1CCC(O)CC1=O", "product": "CN1C[CH]C(O)CC1=O + [H]", "bond_dissociation_enthalpy_kcal_per_mol": 101.7}
{"substituent": "aminomethyl", "molecule": "CN1CCC(CN)CC1=O", "product": "CN1C[CH]C(CN)CC1=O + [H]", "bond_dissociation_enthalpy_kcal_per_mol": 99.7}
{"substituent": "benzyl", "molecule": "CN1CCC(Cc2ccccc2)CC1=O", "product": "CN1C[CH]C(Cc2ccccc2)CC1=O + [H]", "bond_dissociation_enthalpy_kcal_per_mol": 99.9}
{"substituent": "acetyl", "molecule": "CC(=O)C1CCN(C)C(=O)C1", "product": "CC(=O)C1[CH]CN(C)C(=O)C1 + [H]", "bond_dissociation_enthalpy_kcal_per_mol": 99.9}
{"substituent": "mercapto", "molecule": "CN1CCC(S)CC1=O", "product": "CN1C[CH]C(S)CC1=O + [H]", "bond_dissociation_enthalpy_kcal_per_mol": 98.5}
{"substituent": "cyclopropyl", "molecule": "CN1CCC(C2CC2)CC1=O", "product": "CN1C[CH]C(C2CC2)CC1=O + [H]", "bond_dissociation_enthalpy_kcal_per_mol": 99.7}
{"substituent": "methoxy", "molecule": "COC1CCN(C)C(=O)C1", "product": "COC1[CH]CN(C)C(=O)C1 + [H]", "bond_dissociation_enthalpy_kcal_per_mol": 100.8}
{"substituent": "cyano", "molecule": "CN1CCC(C#N)CC1=O", "product": "CN1C[CH]C(C#N)CC1=O + [H]", "bond_dissociation_enthalpy_kcal_per_mol": 100.8}
{"substituent": "isopropyl", "molecule": "CC(C)C1CCN(C)C(=O)C1", "product": "CC(C)C1[CH]CN(C)C(=O)C1 + [H]", "bond_dissociation_enthalpy_kcal_per_mol": 99.4}
{"substituent": "hydroxymethyl", "molecule": "CN1CCC(CO)CC1=O", "product": "CN1C[CH]C(CO)CC1=O + [H]", "bond_dissociation_enthalpy_kcal_per_mol": 100.0}
{"substituent": "acetamido", "molecule": "CC(=O)NC1CCN(C)C(=O)C1", "product": "CC(=O)NC1[CH]CN(C)C(=O)C1 + [H]", "bond_dissociation_enthalpy_kcal_per_mol": 100.9}
{"substituent": "carbamoyl", "molecule": "CN1CCC(C(N)=O)CC1=O", "product": "CN1C[CH]C(C(N)=O)CC1=O + [H]", "bond_dissociation_enthalpy_kcal_per_mol": 100.5}

{"substituent": "methyl", "molecule": "CC(=C=O)Cc1ccc([N+](=O)[O-])cc1", "product": "C[C]=C=O + [CH2]c1ccc([N+](=O)[O-])cc1", "bond_dissociation_enthalpy_kcal_per_mol": 76.4}
{"substituent": "ethyl", "molecule": "CCC(=C=O)Cc1ccc([N+](=O)[O-])cc1", "product": "CC[C]=C=O + [CH2]c1ccc([N+](=O)[O-])cc1", "bond_dissociation_enthalpy_kcal_per_mol": 76.9}
{"substituent": "mercapto", "molecule": "O=C=C(S)Cc1ccc([N+](=O)[O-])cc1", "product": "O=C=[C]S + [CH2]c1ccc([N+](=O)[O-])cc1", "bond_dissociation_enthalpy_kcal_per_mol": 67.2}
{"substituent": "nitro", "molecule": "O=C=C(Cc1ccc([N+](=O)[O-])cc1)[N+](=O)[O-]", "product": "O=C=[C][N+](=O)[O-] + [CH2]c1ccc([N+](=O)[O-])cc1", "bond_dissociation_enthalpy_kcal_per_mol": 88.0}
{"substituent": "cyanomethyl", "molecule": "N#CCC(=C=O)Cc1ccc([N+](=O)[O-])cc1", "product": "N#CC[C]=C=O + [CH2]c1ccc([N+](=O)[O-])cc1", "bond_dissociation_enthalpy_kcal_per_mol": 80.3}
{"substituent": "ethynyl", "molecule": "C#CC(=C=O)Cc1ccc([N+](=O)[O-])cc1", "product": "C#C[C]=C=O + [CH2]c1ccc([N+](=O)[O-])cc1", "bond_dissociation_enthalpy_kcal_per_mol": 68.9}
{"substituent": "H", "molecule": "O=C=CCc1ccc([N+](=O)[O-])cc1", "product": "[CH]=C=O + [CH2]c1ccc([N+](=O)[O-])cc1", "bond_dissociation_enthalpy_kcal_per_mol": 78.7}
{"substituent": "methylsulfonyl", "molecule": "CS(=O)(=O)C(=C=O)Cc1ccc([N+](=O)[O-])cc1", "product": "CS(=O)(=O)[C]=C=O + [CH2]c1ccc([N+](=O)[O-])cc1", "bond_dissociation_enthalpy_kcal_per_mol": 83.0}
{"substituent": "acetoxy", "molecule": "CC(=O)OC(=C=O)Cc1ccc([N+](=O)[O-])cc1", "product": "CC(=O)O[C]=C=O + [CH2]c1ccc([N+](=O)[O-])cc1", "bond_dissociation_enthalpy_kcal_per_mol": 77.4}

{"substituent": "carboxy", "molecule": "NCc1cncc(C(=O)O)c1", "product": "NCc1[c]c(C(=O)O)cnc1 + [H]", "bond_dissociation_enthalpy_kcal_per_mol": 113.4}
{"substituent": "methoxy", "molecule": "COc1cncc(CN)c1", "product": "COc1[c]c(CN)cnc1 + [H]", "bond_dissociation_enthalpy_kcal_per_mol": 112.6}
{"substituent": "dimethylamino", "molecule": "CN(C)c1cncc(CN)c1", "product": "CN(C)c1[c]c(CN)cnc1 + [H]", "bond_dissociation_enthalpy_kcal_per_mol": 111.0}
{"substituent": "benzyl", "molecule": "NCc1cncc(Cc2ccccc2)c1", "product": "NCc1[c]c(Cc2ccccc2)cnc1 + [H]", "bond_dissociation_enthalpy_kcal_per_mol": 112.1}
{"substituent": "acetyl", "molecule": "CC(=O)c1cncc(CN)c1", "product": "CC(=O)c1[c]c(CN)cnc1 + [H]", "bond_dissociation_enthalpy_kcal_per_mol": 111.8}
{"substituent": "aminomethyl", "molecule": "NCc1cncc(CN)c1", "product": "NCc1[c]c(CN)cnc1 + [H]", "bond_dissociation_enthalpy_kcal_per_mol": 111.8}
{"substituent": "chloro", "molecule": "NCc1cncc(Cl)c1", "product": "NCc1[c]c(Cl)cnc1 + [H]", "bond_dissociation_enthalpy_kcal_per_mol": 114.1}
{"substituent": "amino", "molecule": "NCc1cncc(N)c1", "product": "NCc1[c]c(N)cnc1 + [H]", "bond_dissociation_enthalpy_kcal_per_mol": 112.7}
{"substituent": "phenyl", "molecule": "NCc1cncc(-c2ccccc2)c1", "product": "NCc1[c]c(-c2ccccc2)cnc1 + [H]", "bond_dissociation_enthalpy_kcal_per_mol": 112.2}
{"substituent": "formyl", "molecule": "NCc1cncc(C=O)c1", "product": "NCc1[c]c(C=O)cnc1 + [H]", "bond_dissociation_enthalpy_kcal_per_mol": 113.3}
{"substituent": "tert-butyl", "molecule": "CC(C)(C)c1cncc(CN)c1", "product": "CC(C)(C)c1[c]c(CN)cnc1 + [H]", "bond_dissociation_enthalpy_kcal_per_mol": 110.8}
{"substituent": "acetoxy", "molecule": "CC(=O)Oc1cncc(CN)c1", "product": "CC(=O)Oc1[c]c(CN)cnc1 + [H]", "bond_dissociation_enthalpy_kcal_per_mol": 112.6}
{"substituent": "ethynyl", "molecule": "C#Cc1cncc(CN)c1", "product": "C#Cc1[c]c(CN)cnc1 + [H]", "bond_dissociation_enthalpy_kcal_per_mol": 113.4}
{"substituent": "H", "molecule": "NCc1cccnc1", "product": "NCc1[c]ccnc1 + [H]", "bond_dissociation_enthalpy_kcal_per_mol": 112.0}
{"substituent": "ethyl", "molecule": "CCc1cncc(CN)c1", "product": "CCc1[c]c(CN)cnc1 + [H]", "bond_dissociation_enthalpy_kcal_per_mol": 111.8}
{"substituent": "hydroxy", "molecule": "NCc1cncc(O)c1", "product": "NCc1[c]c(O)cnc1 + [H]", "bond_dissociation_enthalpy_kcal_per_mol": 113.2}
{"substituent": "nitro", "molecule": "NCc1cncc([N+](=O)[O-])c1", "product": "NCc1[c]c([N+](=O)[O-])cnc1 + [H]", "bond_dissociation_enthalpy_kcal_per_mol": 115.4}
{"substituent": "methylsulfonyl", "molecule": "CS(=O)(=O)c1cncc(CN)c1", "product": "CS(=O)(=O)c1[c]c(CN)cnc1 + [H]", "bond_dissociation_enthalpy_kcal_per_mol": 113.9}
{"substituent": "methoxycarbonyl", "molecule": "COC(=O)c1cncc(CN)c1", "product": "COC(=O)c1[c]c(CN)cnc1 + [H]", "bond_dissociation_enthalpy_kcal_per_mol": 114.1}
{"substituent": "hydroxymethyl", "molecule": "NCc1cncc(CO)c1", "product": "NCc1[c]c(CO)cnc1 + [H]", "bond_dissociation_enthalpy_kcal_per_mol": 112.3}